Conformers, computed (gas phase, atoms numbered as in the SMILES, hydrogens last, ±0.1 kcal/mol)

**O=C(O)[C@H]1C(=O)NC(=O)[C@@H]1CF**

| conformer | shape | energy above the lowest (kcal/mol) |
| --- | --- | --- |
| 1 | O1-C2-O3-H13 172°; O1-C2-C4-C5 -144°; C8-C10-C11-F12 -66°; hydrogen bond O3-H···O6 1.87 Å | 0.00 |
| 2 | O1-C2-O3-H13 2°; O1-C2-C4-C5 -86°; C8-C10-C11-F12 -179° | 2.62 |
| 3 | O1-C2-O3-H13 -2°; O1-C2-C4-C5 124°; C8-C10-C11-F12 -65° | 2.66 |
| 4 | O1-C2-O3-H13 -1°; O1-C2-C4-C5 111°; C8-C10-C11-F12 178° | 3.87 |

**C=C(CO/C=C/COC)[S@](C)=O**

| conformer | shape | energy above the lowest (kcal/mol) |
| --- | --- | --- |
| 1 | C1-C2-C3-O4 149°; C2-C3-O4-C5 -72°; C3-O4-C5-C6 -3°; C5-C6-C7-O8 -119°; C6-C7-O8-C9 67° | 0.00 |
| 2 | C1-C2-C3-O4 101°; C2-C3-O4-C5 180°; C3-O4-C5-C6 -2°; C5-C6-C7-O8 -116°; C6-C7-O8-C9 -177° | 0.97 |
| 3 | C1-C2-C3-O4 7°; C2-C3-O4-C5 -179°; C3-O4-C5-C6 -2°; C5-C6-C7-O8 -118°; C6-C7-O8-C9 71° | 1.18 |
| 4 | C1-C2-C3-O4 22°; C2-C3-O4-C5 77°; C3-O4-C5-C6 -4°; C5-C6-C7-O8 -115°; C6-C7-O8-C9 -176° | 1.35 |
| 5 | C1-C2-C3-O4 7°; C2-C3-O4-C5 -178°; C3-O4-C5-C6 0°; C5-C6-C7-O8 -115°; C6-C7-O8-C9 -176° | 1.52 |